# Enthalpies of homolysis (calculated, isolated molecules, 298.15 K, ±0.02 eV)

## CC(=O)OC1=NOCC1

bond	radicals formed	enthalpy of homolysis (eV)
C-C	methyl radical, [CH3] + O=[C]OC1=NOCC1	4.125
C-O	acetyl radical, C[C]=O + [O]C1=NOCC1	2.812
C-O	CC([O])=O + [C]1=NOCC1	4.352
C-H	[CH2]C(=O)OC1=NOCC1 + hydrogen atom, [H]	4.273
C-H	CC(=O)OC1=NO[CH]C1 + hydrogen atom, [H]	4.070
C-H	CC(=O)OC1=NOC[CH]1 + hydrogen atom, [H]	3.642

## CN(C)CC(=O)CCN

bond	radicals formed	enthalpy of homolysis (eV)
C-N	methyl radical, [CH3] + C[N]CC(=O)CCN	3.405
C-N	C[N]C + [CH2]C(=O)CCN	3.133
C-C	[CH2]N(C)C + NCC[C]=O	3.230
C-C	CN(C)C[C]=O + [CH2]CN	3.613
C-C	[CH2]C(=O)CN(C)C + [CH2]N	3.324
C-N	[CH2]CC(=O)CN(C)C + amino radical, [NH2]	3.742
C-H	[CH2]N(C)CC(=O)CCN + hydrogen atom, [H]	4.028
C-H	CN(C)[CH]C(=O)CCN + hydrogen atom, [H]	3.368
C-H	CN(C)CC(=O)[CH]CN + hydrogen atom, [H]	3.989
C-H	CN(C)CC(=O)C[CH]N + hydrogen atom, [H]	3.920
N-H	CN(C)CC(=O)CC[NH] + hydrogen atom, [H]	4.353

## COCOC[SiH3]

bond	radicals formed	enthalpy of homolysis (eV)
C-O	methyl radical, [CH3] + [O]COC[SiH3]	3.612
C-O	methoxy radical, C[O] + [CH2]OC[SiH3]	3.869
C-O	[CH2]OC + [O]C[SiH3]	3.543
C-O	COC[O] + [CH2][SiH3]	3.401
C-Si	[CH2]OCOC + [SiH3]	3.452
C-H	[CH2]OCOC[SiH3] + hydrogen atom, [H]	4.211
C-H	CO[CH]OC[SiH3] + hydrogen atom, [H]	4.218
C-H	COCO[CH][SiH3] + hydrogen atom, [H]	3.941
Si-H	COCOC[SiH2] + hydrogen atom, [H]	4.023

## CCCCCCCCO

bond	radicals formed	enthalpy of homolysis (eV)
C-C	methyl radical, [CH3] + [CH2]CCCCCCO	3.855
C-C	ethyl radical, [CH2]C + [CH2]CCCCCO	3.805
C-C	[CH2]CC + [CH2]CCCCO	3.821
C-C	[CH2]CCC + [CH2]CCCO	3.823
C-C	[CH2]CCCC + [CH2]CCO	3.822
C-C	[CH2]CCCCC + [CH2]CO	3.831
C-C	[CH2]CCCCCC + [CH2]O	3.713
C-O	[CH2]CCCCCCC + hydroxyl radical, [OH]	4.046
C-H	[CH2]CCCCCCCO + hydrogen atom, [H]	4.397
C-H	C[CH]CCCCCCO + hydrogen atom, [H]	4.264
C-H	CC[CH]CCCCCO + hydrogen atom, [H]	4.266
C-H	CCC[CH]CCCCO + hydrogen atom, [H]	4.285
C-H	CCCC[CH]CCCO + hydrogen atom, [H]	4.270
C-H	CCCCC[CH]CCO + hydrogen atom, [H]	4.247
C-H	CCCCCC[CH]CO + hydrogen atom, [H]	4.302
C-H	CCCCCCC[CH]O + hydrogen atom, [H]	4.117
O-H	CCCCCCCC[O] + hydrogen atom, [H]	4.504

## N#CCC=CF

bond	radicals formed	enthalpy of homolysis (eV)
C-C	[C]#N + [CH2]C=CF	4.529
C-C	[CH2]C#N + [CH]=CF	4.175
C-F	[CH]=CCC#N + fluorine atom, [F]	5.375
C-H	N#C[CH]C=CF + hydrogen atom, [H]	3.541
C-H	N#CC[C]=CF + hydrogen atom, [H]	4.943
C-H	N#CCC=[C]F + hydrogen atom, [H]	4.941

## O=C(O)CC1C=C1

bond	radicals formed	enthalpy of homolysis (eV)
C-O	O=[C]CC1C=C1 + hydroxyl radical, [OH]	4.728
C-C	O=[C]O + [CH2]C1C=C1	3.837
C-C	[CH2]C(=O)O + [CH]1C=C1	3.758
O-H	[O]C(=O)CC1C=C1 + hydrogen atom, [H]	4.733
C-H	O=C(O)[CH]C1C=C1 + hydrogen atom, [H]	3.882
C-H	O=C(O)C[C]1C=C1 + hydrogen atom, [H]	4.335
C-H	O=C(O)CC1[C]=C1 + hydrogen atom, [H]	4.698

## CC(=O)c1cn[nH]c1

bond	radicals formed	enthalpy of homolysis (eV)
C-C	methyl radical, [CH3] + O=[C]c1cn[nH]c1	3.706
C-C	acetyl radical, C[C]=O + [c]1cn[nH]c1	4.630
C-H	[CH2]C(=O)c1cn[nH]c1 + hydrogen atom, [H]	4.184
C-H	CC(=O)c1[c]n[nH]c1 + hydrogen atom, [H]	5.089
N-H	CC(=O)C1=C[N]N=C1 + hydrogen atom, [H]	4.836
C-H	CC(=O)c1[c][nH]nc1 + hydrogen atom, [H]	5.202

## C#CCC(=O)C1CC1

bond	radicals formed	enthalpy of homolysis (eV)
C-C	[C]#C + [CH2]C(=O)C1CC1	5.116
C-C	C#C[CH2] + O=[C]C1CC1	3.131
C-C	C#CC[C]=O + [CH]1CC1	4.203
C-H	[C]#CCC(=O)C1CC1 + hydrogen atom, [H]	5.793
C-H	C#C[CH]C(=O)C1CC1 + hydrogen atom, [H]	3.639
C-H	C#CCC(=O)[C]1CC1 + hydrogen atom, [H]	4.578
C-H	C#CCC(=O)C1[CH]C1 + hydrogen atom, [H]	4.746